## Bond dissociation enthalpies (computed, isolated molecules, 298.15 K, some bonds left out, machine-learned potential, ±0.02 eV)

### CS(=O)(=O)CNC(=O)C(CF)[N+](=O)[O-]

bond: radicals formed; bond dissociation enthalpy (eV)
N-H: CS(=O)(=O)C[N]C(=O)C(CF)[N+](=O)[O-] + hydrogen atom, [H]; 4.844
C-F: [CH2]C(C(=O)NCS(C)(=O)=O)[N+](=O)[O-] + fluorine atom, [F]; 4.810
C-H: [CH2]S(=O)(=O)CNC(=O)C(CF)[N+](=O)[O-] + hydrogen atom, [H]; 4.530
C-N: [CH2]S(C)(=O)=O + [NH]C(=O)C(CF)[N+](=O)[O-]; 4.388
C-N: CS(=O)(=O)C[NH] + O=[C]C(CF)[N+](=O)[O-]; 4.378
C-H: CS(=O)(=O)CNC(=O)C([CH]F)[N+](=O)[O-] + hydrogen atom, [H]; 4.361
C-H: CS(=O)(=O)CNC(=O)[C](CF)[N+](=O)[O-] + hydrogen atom, [H]; 4.183
C-H: CS(=O)(=O)[CH]NC(=O)C(CF)[N+](=O)[O-] + hydrogen atom, [H]; 4.118
C-C: CS(=O)(=O)CNC(=O)[CH][N+](=O)[O-] + [CH2]F; 3.758
C-C: CS(=O)(=O)CN[C]=O + O=[N+]([O-])[CH]CF; 3.720
C-S: methyl radical, [CH3] + O=C(NC[S](=O)=O)C(CF)[N+](=O)[O-]; 3.129
C-S: C[S](=O)=O + [CH2]NC(=O)C(CF)[N+](=O)[O-]; 2.778

### CNc1cccc(OC(C)=O)c1

C-H: CNc1cc[c]c(OC(C)=O)c1 + hydrogen atom, [H]; 5.019
C-H: CNc1[c]ccc(OC(C)=O)c1 + hydrogen atom, [H]; 4.920
C-H: CNc1[c]c(OC(C)=O)ccc1 + hydrogen atom, [H]; 4.906
C-H: CNc1c[c]cc(OC(C)=O)c1 + hydrogen atom, [H]; 4.888
C-N: C[NH] + CC(=O)Oc1c[c]ccc1; 4.384
C-O: CNc1c[c]ccc1 + CC([O])=O; 4.334
C-H: [CH2]C(=O)Oc1cccc(NC)c1 + hydrogen atom, [H]; 4.271
C-C: CNc1cccc(O[C]=O)c1 + methyl radical, [CH3]; 4.042
C-H: [CH2]Nc1cccc(OC(C)=O)c1 + hydrogen atom, [H]; 3.978
N-H: C[N]c1cccc(OC(C)=O)c1 + hydrogen atom, [H]; 3.853
C-O: CNc1cccc([O])c1 + acetyl radical, C[C]=O; 3.240
C-N: methyl radical, [CH3] + CC(=O)Oc1cccc([NH])c1; 3.151

### CC(Cl)c1ccc(Cl)cc1

C-H: CC(Cl)c1c[c]c(Cl)cc1 + hydrogen atom, [H]; 4.965
C-H: CC(Cl)c1[c]cc(Cl)cc1 + hydrogen atom, [H]; 4.903
C-H: [CH2]C(Cl)c1ccc(Cl)cc1 + hydrogen atom, [H]; 4.411
C-C: C[CH]Cl + Clc1cc[c]cc1; 4.348
C-Cl: CC(Cl)c1cc[c]cc1 + chlorine atom, [Cl]; 4.208
C-H: C[C](Cl)c1ccc(Cl)cc1 + hydrogen atom, [H]; 3.725
C-C: methyl radical, [CH3] + Cl[CH]c1ccc(Cl)cc1; 3.339
C-Cl: C[CH]c1ccc(Cl)cc1 + chlorine atom, [Cl]; 3.115

### O=CCNC(=O)Cc1ccncc1

C-H: O=CCNC(=O)Cc1[c]cncc1 + hydrogen atom, [H]; 4.902
N-H: O=CC[N]C(=O)Cc1ccncc1 + hydrogen atom, [H]; 4.796
C-H: O=CCNC(=O)Cc1c[c]ncc1 + hydrogen atom, [H]; 4.647
C-C: [CH2]C(=O)NCC=O + [c]1ccncc1; 4.268
C-N: [NH]CC=O + O=[C]Cc1ccncc1; 4.261
C-H: O=[C]CNC(=O)Cc1ccncc1 + hydrogen atom, [H]; 3.922
C-N: [CH2]C=O + [NH]C(=O)Cc1ccncc1; 3.905
C-H: O=CCNC(=O)[CH]c1ccncc1 + hydrogen atom, [H]; 3.739
C-H: O=C[CH]NC(=O)Cc1ccncc1 + hydrogen atom, [H]; 3.486
C-C: formyl radical, [CH]=O + [CH2]NC(=O)Cc1ccncc1; 3.345
C-C: O=[C]NCC=O + [CH2]c1ccncc1; 3.331

### CSC(c1ccccc1)C(C)C

C-H: CSC(c1cc[c]cc1)C(C)C + hydrogen atom, [H]; 4.896
C-H: CSC(c1[c]cccc1)C(C)C + hydrogen atom, [H]; 4.885
C-H: CSC(c1c[c]ccc1)C(C)C + hydrogen atom, [H]; 4.877
C-H: [CH2]C(C)C(SC)c1ccccc1 + hydrogen atom, [H]; 4.413
C-H: CSC([C](C)C)c1ccccc1 + hydrogen atom, [H]; 4.183
C-C: CS[CH]C(C)C + phenyl radical, [c]1ccccc1; 4.175
C-H: [CH2]SC(c1ccccc1)C(C)C + hydrogen atom, [H]; 4.082
C-C: C[CH]C(SC)c1ccccc1 + methyl radical, [CH3]; 3.801
C-H: CS[C](c1ccccc1)C(C)C + hydrogen atom, [H]; 3.755
C-S: methyl radical, [CH3] + CC(C)C([S])c1ccccc1; 3.203
C-C: CS[CH]c1ccccc1 + isopropyl radical, C[CH]C; 3.103
C-S: C[S] + CC(C)[CH]c1ccccc1; 2.679

### CCC=CCOC

C-H: CCC=[C]COC + hydrogen atom, [H]; 4.753
C-H: CC[C]=CCOC + hydrogen atom, [H]; 4.691
C-H: [CH2]CC=CCOC + hydrogen atom, [H]; 4.408
C-C: ethyl radical, [CH2]C + [CH]=CCOC; 4.361
C-C: [CH]=CCC + [CH2]OC; 4.232
C-H: [CH2]OCC=CCC + hydrogen atom, [H]; 4.164
C-H: C[CH]C=CCOC + hydrogen atom, [H]; 3.685
C-O: CCC=CC[O] + methyl radical, [CH3]; 3.632
C-H: CCC=C[CH]OC + hydrogen atom, [H]; 3.561
C-C: methyl radical, [CH3] + [CH2]C=CCOC; 3.260
C-O: [CH2]C=CCC + methoxy radical, C[O]; 3.056